**Isomers, computed (isolated molecules, 298.15 K)**

C7H8N2O2 (±0.9 kJ/mol):

isomer	ΔH relative to the lowest isomer listed (kJ/mol)
O/N=C/c1cccc(NO)c1	0
O/N=C\c1cccc(NO)c1	8

C9H12F3N (±1 kJ/mol):

isomer	ΔH relative to the lowest isomer listed (kJ/mol)
C=C[C@H](N/C=C\C1CC1)C(F)(F)F	0
C=C[C@H](N/C=C/C1CC1)C(F)(F)F	6

C14H25ClN2O (±3 kJ/mol):

isomer	ΔH relative to the lowest isomer listed (kJ/mol)
O=C(N[C@H]1CCCCNCC1)[C@H]1CCCC[C@@H]1Cl	0
CO[C@]12CNCC[C@H]1CC[C@H]1[C@H](Cl)CCCN[C@H]12	96

C6H11NO (±0.8 kJ/mol):

isomer	ΔH relative to the lowest isomer listed (kJ/mol)
CCC/C=N/CC=O	0
CCC/C=N\CC=O	13

C13H22N2O3S (±1.2 kJ/mol):

isomer	ΔH relative to the lowest isomer listed (kJ/mol)
CO[C@]12CCSC[C@H]1NCC[C@H]1[C@@H]2CO[C@@H]1C(N)=O	0
CO[C@]12CCSC[C@H]1NCC[C@@H]1[C@@H]2CO[C@@H]1C(N)=O	1
CO[C@]12CCSC[C@@H]1NCC[C@H]1[C@@H](C(N)=O)OC[C@H]12	6
CO[C@]12CCSC[C@H]1NCC[C@@H]1[C@H](C(N)=O)OC[C@@H]12	11

C8H9ClN2 (±0.9 kJ/mol):

isomer	ΔH relative to the lowest isomer listed (kJ/mol)
ClC/C=N/Cc1ccncc1	0
ClC/C=N\Cc1ccncc1	19

C10H18FN3O2 (±1.1 kJ/mol):

isomer	ΔH relative to the lowest isomer listed (kJ/mol)
F[C@H]1C[C@@H](/N=N/[C@H]2NCCCO2)CCCO1	0
F[C@H]1C[C@H](/N=N/[C@H]2NCCCO2)CCCO1	9
F[C@H]1C[C@H](/N=N/[C@@H]2NCCCO2)CCCO1	18

C14H24N4O4S (±1.4 kJ/mol):

isomer	ΔH relative to the lowest isomer listed (kJ/mol)
CC[C@H]1[C@H](O)C[C@@H](NC(=O)c2nnno2)C[C@]1(S)[C@@H](C)COC	0
CC[C@H]1[C@@H](O)C[C@H](NC(=O)c2nnno2)C[C@@]1(S)[C@H](C)COC	4
CC[C@H]1[C@H](O)C[C@@H](NC(=O)c2nnno2)C[C@@]1(S)[C@@H](C)COC	9
CC[C@H]1[C@@H](O)C[C@@H](NC(=O)c2nnno2)C[C@]1(S)[C@H](C)COC	16